**Proton affinities of C=CC1CCN(C(=O)OC)C1, calculated (gas phase, 298.15 K, ±2 kJ/mol)**

ion formed: atom, proton affinity (kJ/mol)
- C=CC1CCN(C(=[OH+])OC)C1: O, 896
- C=CC1CCN(C(=O)[OH+]C)C1: O, 781